Calculated conformers (isolated molecules, atoms numbered as in the SMILES, hydrogens last, ±0.004 eV):

NCc1cc(Br)c(/C=N/O)c(C(=O)Oc2ccnc3nc[nH]c23)n1

| conformer | shape | ΔE (eV) |
| --- | --- | --- |
| 1 | H25-N1-C2-C3 -162°; N1-C2-C3-C4 16°; C5-C7-C8-N9 158°; C8-N9-O10-H31 -174°; C7-C11-C12-O13 112°; hydrogen bond N22-H···O13 2.19 Å | 0.000 |
| 2 | H25-N1-C2-C3 -62°; N1-C2-C3-C4 137°; C5-C7-C8-N9 158°; C8-N9-O10-H31 -174°; C7-C11-C12-O13 112°; hydrogen bond N22-H···O13 2.21 Å | 0.021 |
| 3 | H25-N1-C2-C3 -164°; N1-C2-C3-C4 21°; C5-C7-C8-N9 -128°; C8-N9-O10-H31 176°; C7-C11-C12-O13 50°; hydrogen bond N22-H···N9 2.00 Å | 0.045 |
| 4 | H25-N1-C2-C3 63°; N1-C2-C3-C4 -131°; C5-C7-C8-N9 154°; C8-N9-O10-H31 -180°; C7-C11-C12-O13 119°; hydrogen bond N22-H···O13 2.08 Å | 0.064 |
| 5 | H25-N1-C2-C3 -173°; N1-C2-C3-C4 -123°; C5-C7-C8-N9 -157°; C8-N9-O10-H31 -177°; C7-C11-C12-O13 77°; hydrogen bond N22-H···O13 2.13 Å | 0.070 |

NCc1cc(Br)c(/C=N\O)c(C(=O)Oc2ccnc3nc[nH]c23)n1

| conformer | shape | ΔE (eV) |
| --- | --- | --- |
| 1 | H25-N1-C2-C3 164°; N1-C2-C3-C4 -17°; C5-C7-C8-N9 126°; C8-N9-O10-H31 -177°; C7-C11-C12-O13 -45°; hydrogen bond N22-H···O13 2.15 Å | 0.000 |
| 2 | H25-N1-C2-C3 79°; N1-C2-C3-C4 15°; C5-C7-C8-N9 132°; C8-N9-O10-H31 180°; C7-C11-C12-O13 138°; hydrogen bond N22-H···O13 2.07 Å | 0.041 |
| 3 | H25-N1-C2-C3 -171°; N1-C2-C3-C4 -132°; C5-C7-C8-N9 126°; C8-N9-O10-H31 -176°; C7-C11-C12-O13 -45°; hydrogen bond N22-H···O13 2.15 Å | 0.046 |

NCc1cc(C#C[C@H]2CC[C@@H](C=O)CC2)cc(NN)c1

| conformer | shape | ΔE (eV) |
| --- | --- | --- |
| 1 | H21-N1-C2-C3 -58°; N1-C2-C3-C4 -88°; C10-C11-C12-O13 -8°; C16-C17-N18-N19 -24°; C17-N18-N19-H39 -34°; C7 on C8 equatorial; C12 on C11 axial | 0.000 |
| 2 | H21-N1-C2-C3 -57°; N1-C2-C3-C4 -83°; C10-C11-C12-O13 -8°; C16-C17-N18-N19 24°; C17-N18-N19-H39 -84°; C7 on C8 equatorial; C12 on C11 axial | 0.008 |
| 3 | H21-N1-C2-C3 -59°; N1-C2-C3-C4 81°; C10-C11-C12-O13 -8°; C16-C17-N18-N19 -23°; C17-N18-N19-H39 -34°; C7 on C8 equatorial; C12 on C11 axial | 0.010 |
| 4 | H21-N1-C2-C3 178°; N1-C2-C3-C4 -40°; C10-C11-C12-O13 135°; C16-C17-N18-N19 -157°; C17-N18-N19-H39 91°; C7 on C8 equatorial; C12 on C11 axial | 0.072 |
| 5 | H21-N1-C2-C3 64°; N1-C2-C3-C4 40°; C10-C11-C12-O13 135°; C16-C17-N18-N19 23°; C17-N18-N19-H39 91°; C7 on C8 equatorial; C12 on C11 axial | 0.076 |